## Computed vibrations (gas phase, harmonic)

### [N-]=[N+]=N/C=C\O, C2H3N3O

Harmonic vibrations (cm^-1): 64, 153, 264, 447, 524, 547, 639, 715, 717, 900, 1004, 1107, 1233, 1319, 1373, 1423, 1716, 2195, 3220, 3251, 3776
Zero-point energy: 38.0 kcal/mol
Entropy at 298.15 K (vibrations below 60 cm^-1 counted as 60): 323.6 J/(mol K)
Rotational constants (GHz): 18.805, 1.800, 1.643

### CN(/C=C\C#N)CF, C5H7FN2

Harmonic vibrations (cm^-1): 47, 98, 132, 150, 196, 286, 350, 426, 450, 527, 592, 722, 786, 833, 961, 969, 988, 1084, 1112, 1148, 1239, 1288, 1332, 1422, 1431, 1458, 1479, 1500, 1521, 1531, 1690, 2263, 3051, 3087, 3132, 3152, 3160, 3189, 3218
Zero-point energy: 74.3 kcal/mol
Entropy at 298.15 K (vibrations below 60 cm^-1 counted as 60): 381.2 J/(mol K)
Rotational constants (GHz): 4.737, 1.107, 0.992

### CS(=O)(=O)[C@H]1CCC[C@H]1CN, C7H15NO2S

Harmonic vibrations (cm^-1): 48, 94, 156, 166, 182, 192, 228, 257, 268, 297, 323, 360, 415, 436, 502, 549, 565, 626, 683, 766, 849, 874, 898, 909, 927, 959, 965, 976, 987, 1038, 1041, 1074, 1102, 1158, 1169, 1173, 1207, 1218, 1237, 1282, 1296, 1303, 1336, 1345, 1354, 1357, 1364, 1375, 1390, 1434, 1462, 1464, 1490, 1497, 1513, 1517, 1670, 3011, 3029, 3050, 3053, 3063, 3066, 3071, 3085, 3106, 3110, 3122, 3167, 3182, 3508, 3591
Zero-point energy: 142.3 kcal/mol
Entropy at 298.15 K (vibrations below 60 cm^-1 counted as 60): 439.1 J/(mol K)
Rotational constants (GHz): 1.186, 1.011, 0.669

### CS(=O)(=O)[C@H]1CCC[C@@H]1CN, C7H15NO2S

Harmonic vibrations (cm^-1): 52, 63, 136, 141, 192, 199, 213, 262, 274, 279, 324, 378, 380, 452, 507, 542, 551, 635, 766, 771, 836, 852, 883, 918, 932, 949, 969, 979, 990, 1019, 1051, 1088, 1106, 1123, 1148, 1175, 1204, 1226, 1250, 1277, 1298, 1309, 1318, 1338, 1348, 1351, 1362, 1367, 1398, 1430, 1463, 1464, 1493, 1498, 1514, 1527, 1660, 2990, 3033, 3047, 3052, 3053, 3061, 3067, 3078, 3101, 3108, 3117, 3168, 3173, 3499, 3599
Zero-point energy: 142.1 kcal/mol
Entropy at 298.15 K (vibrations below 60 cm^-1 counted as 60): 444.9 J/(mol K)
Rotational constants (GHz): 1.309, 0.865, 0.650

### CCCC(=O)/C=C\COC(C)=O, C9H14O3

Harmonic vibrations (cm^-1): 12, 42, 54, 68, 74, 84, 115, 116, 188, 248, 290, 302, 340, 352, 359, 435, 541, 562, 615, 663, 687, 756, 760, 857, 889, 894, 922, 977, 1002, 1047, 1057, 1068, 1074, 1088, 1089, 1111, 1163, 1236, 1254, 1273, 1298, 1326, 1330, 1374, 1408, 1413, 1420, 1449, 1459, 1460, 1481, 1488, 1498, 1510, 1516, 1668, 1742, 1800, 3014, 3034, 3047, 3058, 3067, 3090, 3094, 3113, 3118, 3142, 3151, 3167, 3182, 3186
Zero-point energy: 136.9 kcal/mol
Entropy at 298.15 K (vibrations below 60 cm^-1 counted as 60): 502.1 J/(mol K)
Rotational constants (GHz): 3.730, 0.287, 0.283

### O/N=C\c1nnc(Cl)o1, C3H2ClN3O2

Harmonic vibrations (cm^-1): 65, 162, 184, 273, 284, 422, 508, 531, 635, 683, 692, 750, 853, 876, 978, 1000, 1024, 1093, 1205, 1298, 1383, 1539, 1564, 1584, 1623, 3225, 3446
Zero-point energy: 39.9 kcal/mol
Entropy at 298.15 K (vibrations below 60 cm^-1 counted as 60): 361.9 J/(mol K)
Rotational constants (GHz): 5.808, 0.702, 0.626